**Enthalpies of homolysis, calculated (gas phase, 298.15 K, some bonds left out, from a machine-learned potential, ±0.02 eV)**

**Cc1noc(F)n1**

{"bond": "C-F", "radicals_formed": "Cc1n[c]on1 + [F] (fluorine atom)", "enthalpy_of_homolysis_ev": 5.670}
{"bond": "C-C", "radicals_formed": "[CH3] (methyl radical) + Fc1n[c]no1", "enthalpy_of_homolysis_ev": 4.968}
{"bond": "C-H", "radicals_formed": "[CH2]c1noc(F)n1 + [H] (hydrogen atom)", "enthalpy_of_homolysis_ev": 4.092}

**Cc1nocc1B(O)O**

{"bond": "B-O", "radicals_formed": "Cc1nocc1[B]O + [OH] (hydroxyl radical)", "enthalpy_of_homolysis_ev": 6.335}
{"bond": "C-H", "radicals_formed": "Cc1no[c]c1B(O)O + [H] (hydrogen atom)", "enthalpy_of_homolysis_ev": 5.103}
{"bond": "O-H", "radicals_formed": "Cc1nocc1B([O])O + [H] (hydrogen atom)", "enthalpy_of_homolysis_ev": 4.942}
{"bond": "C-C", "radicals_formed": "[CH3] (methyl radical) + OB(O)c1[c]noc1", "enthalpy_of_homolysis_ev": 4.780}
{"bond": "C-H", "radicals_formed": "[CH2]c1nocc1B(O)O + [H] (hydrogen atom)", "enthalpy_of_homolysis_ev": 4.052}

**Cc1nonc1Cl**

{"bond": "C-C", "radicals_formed": "[CH3] (methyl radical) + Clc1[c]non1", "enthalpy_of_homolysis_ev": 4.997}
{"bond": "C-Cl", "radicals_formed": "Cc1[c]non1 + [Cl] (chlorine atom)", "enthalpy_of_homolysis_ev": 4.306}
{"bond": "C-H", "radicals_formed": "[CH2]c1nonc1Cl + [H] (hydrogen atom)", "enthalpy_of_homolysis_ev": 4.059}

**Cc1nsc(CCO)n1**

{"bond": "C-C", "radicals_formed": "Cc1n[c]sn1 + [CH2]CO", "enthalpy_of_homolysis_ev": 4.686}
{"bond": "C-C", "radicals_formed": "[CH3] (methyl radical) + OCCc1n[c]ns1", "enthalpy_of_homolysis_ev": 4.682}
{"bond": "O-H", "radicals_formed": "Cc1nsc(CC[O])n1 + [H] (hydrogen atom)", "enthalpy_of_homolysis_ev": 4.676}
{"bond": "C-O", "radicals_formed": "[CH2]Cc1nc(C)ns1 + [OH] (hydroxyl radical)", "enthalpy_of_homolysis_ev": 4.222}
{"bond": "C-H", "radicals_formed": "Cc1nsc(C[CH]O)n1 + [H] (hydrogen atom)", "enthalpy_of_homolysis_ev": 4.097}
{"bond": "C-H", "radicals_formed": "[CH2]c1nsc(CCO)n1 + [H] (hydrogen atom)", "enthalpy_of_homolysis_ev": 4.025}
{"bond": "C-H", "radicals_formed": "Cc1nsc([CH]CO)n1 + [H] (hydrogen atom)", "enthalpy_of_homolysis_ev": 3.884}
{"bond": "C-C", "radicals_formed": "[CH2]c1nc(C)ns1 + [CH2]O", "enthalpy_of_homolysis_ev": 3.390}